## Calculated tautomers (isolated molecules, 298.15 K, machine-learned potential, ±2 kJ/mol)

tautomer A	tautomer B	ΔH (A to B) (kJ/mol)	ΔG (A to B) (kJ/mol)	B at equilibrium (%)
OC(O)=C1CCCCC1c1ccccc1	O=C(O)C1CCCCC1c1ccccc1	-108.9	-108.6	>99
OC=C1CCCCC1=C(O)O	O=CC1CCCCC1C(=O)O	-128.9	-129.5	>99
O=C(O)C1CCCCC1=CO	O=CC1CCCCC1C(=O)O	-40.0	-40.3	>99
O=CC1CCCCC1=C(O)O	O=CC1CCCCC1C(=O)O	-102.8	-104.8	>99
OC=C1CCCCC1C(F)(F)F	O=CC1CCCCC1C(F)(F)F	-31.6	-31.2	>99